Calculated conformers (gas phase, atoms numbered as in the SMILES, hydrogens last, from a machine-learned potential, ±0.004 eV)

C#C[C@@H](C#N)O[C@H]1S[C@@H](S)[C@@]2(O)[C@H](SC)[C@H](F)[C@H](Cl)[C@@H]2N1C(C)C

conformer: shape, energy above the lowest (eV)
1: C2-C3-O6-C7 63°; C3-O6-C7-S8 64°; S8-C9-S10-H29 -145°; C9-C11-O12-H30 -83°; C11-C13-S14-C15 -61°; O6 on C7 axial; S10 on C9 axial; O12 on C11 axial; C13 on C11 equatorial; C18 on C20 equatorial; C22 on N21 equatorial, 0.000
2: C2-C3-O6-C7 62°; C3-O6-C7-S8 62°; S8-C9-S10-H29 -141°; C9-C11-O12-H30 -81°; C11-C13-S14-C15 165°; O6 on C7 axial; S10 on C9 axial; O12 on C11 axial; C13 on C11 equatorial; C18 on C20 equatorial; C22 on N21 equatorial, 0.057
3: C2-C3-O6-C7 132°; C3-O6-C7-S8 66°; S8-C9-S10-H29 -29°; C9-C11-O12-H30 -92°; C11-C13-S14-C15 161°; O6 on C7 axial; S10 on C9 axial; O12 on C11 axial; C13 on C11 equatorial; C18 on C20 equatorial; C22 on N21 equatorial; hydrogen bond O12-H···N21 2.22 Å, 0.203

C[Si](C)(C)[C@@H]1CCCc2cc(S(=O)(=O)c3nnn[nH]3)cnc21

1: C1-Si2-C5-C6 83°; C10-C11-S12-O13 168°; C11-S12-C15-N16 61°, 0.000
2: C1-Si2-C5-C6 -37°; C10-C11-S12-O13 27°; C11-S12-C15-N16 59°, 0.001
3: C1-Si2-C5-C6 83°; C10-C11-S12-O13 -168°; C11-S12-C15-N16 -59°, 0.001
4: C1-Si2-C5-C6 -145°; C10-C11-S12-O13 -15°; C11-S12-C15-N16 60°, 0.016